Bond dissociation enthalpy by substituent (computed, gas phase, 298.15 K, ±0.02 eV)

{"substituent": "cyano", "molecule": "N#CC(O)C(=O)OCS", "product": "N#C[CH]C(=O)OCS + [OH]", "bond_dissociation_enthalpy_ev": 3.578}
{"substituent": "acetoxy", "molecule": "CC(=O)OC(O)C(=O)OCS", "product": "CC(=O)O[CH]C(=O)OCS + [OH]", "bond_dissociation_enthalpy_ev": 3.985}
{"substituent": "aminomethyl", "molecule": "NCC(O)C(=O)OCS", "product": "NC[CH]C(=O)OCS + [OH]", "bond_dissociation_enthalpy_ev": 3.994}
{"substituent": "methylsulfonyl", "molecule": "CS(=O)(=O)C(O)C(=O)OCS", "product": "CS(=O)(=O)[CH]C(=O)OCS + [OH]", "bond_dissociation_enthalpy_ev": 4.058}
{"substituent": "fluoro", "molecule": "O=C(OCS)C(O)F", "product": "O=C([CH]F)OCS + [OH]", "bond_dissociation_enthalpy_ev": 4.229}

{"substituent": "tert-butyl", "molecule": "CC(=O)c1ccc2nc(C(C)(C)C)[nH]c2c1", "product": "CC(=O)c1c[c]c2nc(C(C)(C)C)[nH]c2c1 + [H]", "bond_dissociation_enthalpy_ev": 4.966}
{"substituent": "isopropyl", "molecule": "CC(=O)c1ccc2nc(C(C)C)[nH]c2c1", "product": "CC(=O)c1c[c]c2nc(C(C)C)[nH]c2c1 + [H]", "bond_dissociation_enthalpy_ev": 4.971}
{"substituent": "mercapto", "molecule": "CC(=O)c1ccc2nc(S)[nH]c2c1", "product": "CC(=O)c1c[c]c2nc(S)[nH]c2c1 + [H]", "bond_dissociation_enthalpy_ev": 4.981}
{"substituent": "acetyl", "molecule": "CC(=O)c1ccc2nc(C(C)=O)[nH]c2c1", "product": "CC(=O)c1c[c]c2nc(C(C)=O)[nH]c2c1 + [H]", "bond_dissociation_enthalpy_ev": 4.981}
{"substituent": "cyano", "molecule": "CC(=O)c1ccc2nc(C#N)[nH]c2c1", "product": "CC(=O)c1c[c]c2nc(C#N)[nH]c2c1 + [H]", "bond_dissociation_enthalpy_ev": 4.999}